Calculated conformers (isolated molecules, atoms numbered as in the SMILES, hydrogens last, from a machine-learned potential, ±0.4 kJ/mol):

**CO[C@H]1O[C@H]1[Si](C)(C)C**

conformer,shape,energy above the lowest (kJ/mol)
1,C1-O2-C3-O4 75°; O4-C5-Si6-C7 -105°,0.00
2,C1-O2-C3-O4 180°; O4-C5-Si6-C7 -106°,10.32

**CO[C@H]1O[C@@H]1[Si](C)(C)C**

conformer,shape,energy above the lowest (kJ/mol)
1,C1-O2-C3-O4 79°; O4-C5-Si6-C7 66°,0.00
2,C1-O2-C3-O4 -165°; O4-C5-Si6-C7 -172°,9.00

**CO[C@H]1O[C@@H]1c1ccc([N+](=O)[O-])cc1**

conformer,shape,energy above the lowest (kJ/mol)
1,C1-O2-C3-O4 80°; O4-C5-C6-C7 165°; C8-C9-N10-O11 1°,0.00
2,C1-O2-C3-O4 -170°; O4-C5-C6-C7 -16°; C8-C9-N10-O11 179°,8.44

**CO[C@H]1O[C@H]1c1ccco1**

conformer,shape,energy above the lowest (kJ/mol)
1,C1-O2-C3-O4 79°; O4-C5-C6-C7 52°,0.00
2,C1-O2-C3-O4 -159°; O4-C5-C6-C7 29°,4.35

**CO[C@H]1O[C@@H]1c1ccco1**

conformer,shape,energy above the lowest (kJ/mol)
1,C1-O2-C3-O4 80°; O4-C5-C6-C7 129°,0.00
2,C1-O2-C3-O4 79°; O4-C5-C6-C7 -11°,2.24
3,C1-O2-C3-O4 -172°; O4-C5-C6-C7 128°,9.31
4,C1-O2-C3-O4 -168°; O4-C5-C6-C7 -8°,10.12

**CO[C@H]1O[C@H]1c1ccncc1**

conformer,shape,energy above the lowest (kJ/mol)
1,C1-O2-C3-O4 81°; O4-C5-C6-C7 14°,0.00
2,C1-O2-C3-O4 -158°; O4-C5-C6-C7 17°,4.04